## Computed bond lengths and angles of CS(=O)(=O)[C@H](O)[C@H](O)Cc1cccs1 (isolated molecules, atoms numbered as in the SMILES, hydrogens last)

bond	length (Å)
C1-S2	1.762
S2=O3	1.436
S2=O4	1.444
S2-C5	1.818
C5-O6	1.396
C5-C7	1.534
C7-O8	1.416
C7-C9	1.529
C9-C10	1.500
C10:C11	1.370
C11:C12	1.421
C12:C13	1.365
C13:S14	1.711
S14:C10	1.722

angle	value (degrees)
C1-S2-O3	108.6
C1-S2-O4	108.2
C1-S2-C5	103.6
O3-S2-O4	119.0
O3-S2-C5	109.1
O4-S2-C5	107.2
S2-C5-O6	108.6
S2-C5-C7	110.9
O6-C5-C7	110.1
C5-C7-O8	108.9
C5-C7-C9	115.9
O8-C7-C9	112.8
C7-C9-C10	112.1
C9-C10-C11	126.3